Geometry (computed, isolated molecules, Å, at the energy minimum)

21
C8H7NO4S
H -1.6377 -0.7096 -1.1276
H 0.5788 -0.2581 -1.5720
C -2.7629 1.6242 -1.1611
H 3.6953 -2.3226 0.7632
C 0.9426 1.2657 -0.1263
C -1.2123 -0.1078 -0.3239
C 0.3481 -0.0698 -0.5266
C 1.8812 -1.8847 0.8537
O 1.0050 1.6820 0.9987
S 0.1041 -2.6516 2.3570
H -3.0229 1.0023 -2.0074
H -1.6426 1.8265 0.6133
O 1.3745 1.9572 -1.1964
N 1.6958 -2.7102 1.8551
O 3.0907 -1.7453 0.2839
H -3.2298 2.5955 -1.0952
C -1.8984 1.2090 -0.2386
O -1.4629 -0.8456 0.9200
C -0.3167 -1.4883 1.1815
C 0.7511 -1.1640 0.4092
H 1.7188 2.7951 -0.8606
SMILES: C=C[C@@H]1Oc2snc(O)c2[C@@H]1C(=O)O

21
C8H7NO4S
H 1.5176 0.8608 1.9097
C 1.2287 -0.7880 3.1867
C -0.1480 1.4971 -2.0948
O 1.7368 -0.7992 -0.2340
H -1.2120 2.7239 -3.0099
S 2.1340 0.7122 -2.5372
H -0.9497 0.6843 0.8667
O -1.3021 2.1715 -2.2254
C 0.6606 -0.8118 0.7757
C 1.3427 0.0725 -1.1665
H 1.5912 -0.2894 4.0733
O -1.6030 -2.1835 -0.2648
C -0.5486 -0.0461 0.1634
H -3.4248 -0.9415 -0.8684
H 0.9017 -1.8142 3.2880
N 0.8273 1.6634 -2.9562
C 0.0915 0.5880 -1.0384
C -1.6695 -0.9837 -0.2370
O -2.7676 -0.2940 -0.5828
H 0.4105 -1.8566 0.9405
C 1.1826 -0.1657 2.0114
SMILES: C=C[C@@H]1Oc2snc(O)c2[C@H]1C(=O)O